## Geometry of O[C@@H]1CCCC[C@@H]2[C@@H](CN3CCCNC3)CCC[C@H]3CCCN[C@]312, C20H37N3O (calculated, gas phase, Å, at the energy minimum)

61
O[C@@H]1CCCC[C@@H]2[C@@H](CN3CCCNC3)CCC[C@H]3CCCN[C@]312
C 2.348 4.145 1.840
H 0.072 -3.819 0.239
O -3.420 -2.180 -0.887
C 1.944 -0.921 0.531
C -3.370 -0.849 1.826
H -0.534 -0.983 1.458
N 1.828 3.811 -0.501
C -3.056 0.362 0.956
H 1.159 1.145 2.147
H -3.113 -0.629 2.866
H -1.121 -3.825 -2.020
H 1.814 4.206 -1.431
H -3.227 -1.411 -1.456
N 2.522 1.890 0.778
H -3.435 0.175 -0.047
H 2.840 4.800 2.562
C 3.039 2.781 1.816
H -1.293 1.168 1.861
C 1.176 1.400 1.082
C -0.595 -0.378 0.557
H 0.752 -1.491 -1.577
H -3.616 1.219 1.338
C -1.261 -2.145 -3.388
H -3.367 -2.988 1.588
H 4.105 2.929 1.617
H 2.584 -1.001 -0.351
H 1.834 5.690 0.411
C 1.478 -2.319 0.930
C -2.683 -2.157 1.403
H -2.317 -2.416 -3.386
H 2.217 1.921 -1.287
H -1.737 -0.066 -3.709
H 1.481 -3.633 -0.770
C 2.599 2.568 -0.499
H -4.449 -0.997 1.803
H 0.857 0.433 -0.782
H 0.435 2.183 0.916
H -0.884 -2.305 -4.398
H -1.807 -2.358 2.023
H 3.665 2.754 -0.693
C 0.746 -3.072 -0.186
C -2.275 -2.274 -0.064
H 3.450 4.996 0.205
C 0.006 -2.180 -1.177
C -0.493 -3.005 -2.368
H -1.891 -3.291 -0.171
C -1.584 0.755 0.893
C -1.141 -0.676 -3.030
H 1.306 4.035 2.145
H 2.355 -2.897 1.228
H 0.856 -2.261 1.825
H 2.953 2.278 2.779
H 0.380 -3.463 -2.837
N -1.664 -0.464 -1.680
H -1.604 0.513 -1.436
C -1.120 -1.305 -0.581
H 2.594 -0.538 1.317
H -0.098 -0.351 -3.137
H -1.476 1.586 0.186
C 0.835 0.143 0.274
C 2.401 4.761 0.449

Rotational constants (GHz): 0.393, 0.153, 0.144